Reaction enthalpies from bond strengths (computed, gas phase, 298.15 K, bond dissociation enthalpies in kJ/mol, ±2 kJ/mol)

Nc1cccc(Br)n1 + S (hydrogen sulfide) -> Nc1cccc(S)n1 + Br (hydrogen bromide): ΔH -15 kJ/mol
  broken: C-Br in Nc1cccc(Br)n1 327, S-H in S (hydrogen sulfide) 380
  formed: C-S in Nc1cccc(S)n1 357, Br-H in Br (hydrogen bromide) 365

Nc1cccc(C(=O)O)n1 + OO (hydrogen peroxide) -> NO (hydroxylamine) + O=C(O)c1cccc(O)n1: ΔH -92 kJ/mol
  broken: N-C in Nc1cccc(C(=O)O)n1 447, O-O in OO (hydrogen peroxide) 210
  formed: N-O in NO (hydroxylamine) 266, C-O in O=C(O)c1cccc(O)n1 483

Nc1cccc(Cl)n1 + BrBr (bromine) -> Br (hydrogen bromide) + Nc1nc(Cl)ccc1Br: ΔH -45 kJ/mol
  broken: H-C in Nc1cccc(Cl)n1 477, Br-Br in BrBr (bromine) 192
  formed: H-Br in Br (hydrogen bromide) 365, C-Br in Nc1nc(Cl)ccc1Br 349

Nc1cccc(N)n1 + [H][H] (hydrogen) -> Nc1ccccn1 (2-aminopyridine) + N (ammonia): ΔH -24 kJ/mol
  broken: C-N in Nc1cccc(N)n1 440, H-H in [H][H] (hydrogen) 435
  formed: C-H in Nc1ccccn1 (2-aminopyridine) 450, N-H in N (ammonia) 449